Calculated effects of one substituent (isolated molecules, 298.15 K, from a machine-learned potential, ±0.6 kcal/mol)

Bond dissociation enthalpy:

substituent,molecule,product,bond dissociation enthalpy (kcal/mol)
silyl,COCC(=N)[SiH3],CO[CH]C(=N)[SiH3] + [H],82.3
dimethylphosphino,COCC(=N)P(C)C,CO[CH]C(=N)P(C)C + [H],83.3
H,COCC=N,CO[CH]C=N + [H],83.3
4-fluorophenyl,COCC(=N)c1ccc(F)cc1,CO[CH]C(=N)c1ccc(F)cc1 + [H],84.5
4-methoxyphenyl,COCC(=N)c1ccc(OC)cc1,CO[CH]C(=N)c1ccc(OC)cc1 + [H],85.3
acetoxy,COCC(=N)OC(C)=O,CO[CH]C(=N)OC(C)=O + [H],85.8
methylthio,COCC(=N)SC,CO[CH]C(=N)SC + [H],86.5
dimethylamino,COCC(=N)N(C)C,CO[CH]C(=N)N(C)C + [H],88.6

substituent,molecule,product,bond dissociation enthalpy (kcal/mol)
methylsulfinyl,CS(=O)Cc1cccc(C(=O)O)c1,CS(=O)Cc1cc[c]c(C(=O)O)c1 + [H],113.8
dimethylamino,CN(C)Cc1cccc(C(=O)O)c1,CN(C)Cc1cc[c]c(C(=O)O)c1 + [H],113.9
amino,NCc1cccc(C(=O)O)c1,NCc1cc[c]c(C(=O)O)c1 + [H],114.0
carboxymethyl,O=C(O)CCc1cccc(C(=O)O)c1,O=C(O)CCc1cc[c]c(C(=O)O)c1 + [H],114.1
propargyl,C#CCCc1cccc(C(=O)O)c1,C#CCCc1cc[c]c(C(=O)O)c1 + [H],114.1
ethyl,CCCc1cccc(C(=O)O)c1,CCCc1cc[c]c(C(=O)O)c1 + [H],114.1
H,Cc1cccc(C(=O)O)c1,Cc1cc[c]c(C(=O)O)c1 + [H],114.1
cyanomethyl,N#CCCc1cccc(C(=O)O)c1,N#CCCc1cc[c]c(C(=O)O)c1 + [H],114.2

Proton affinity:

substituent,molecule,product,proton affinity (kcal/mol)
acetyl,CC(=O)c1cccc(C(=O)CCN)c1,CC(=O)c1cccc(C(=[OH+])CCN)c1,205.7
methoxy,COc1cccc(C(=O)CCN)c1,COc1cccc(C(=[OH+])CCN)c1,209.0
phenyl,NCCC(=O)c1cccc(-c2ccccc2)c1,NCCC(=[OH+])c1cccc(-c2ccccc2)c1,209.6
isopropyl,CC(C)c1cccc(C(=O)CCN)c1,CC(C)c1cccc(C(=[OH+])CCN)c1,209.9
hydroxymethyl,NCCC(=O)c1cccc(CO)c1,NCCC(=[OH+])c1cccc(CO)c1,211.1
dimethylamino,CN(C)c1cccc(C(=O)CCN)c1,CN(C)c1cccc(C(=[OH+])CCN)c1,213.8